Enthalpies of isomers of C16H24O (computed, gas phase, 298.15 K, ±1.1 kJ/mol)

| isomer | ΔH relative to the lowest isomer listed (kJ/mol) |
| --- | --- |
| CC(C)(C)[C@@H]1CC[C@@H](Oc2ccccc2)CC1 | 0 |
| CC(C)(C)[C@@H]1CC[C@H](Oc2ccccc2)CC1 | 0 |